Bond strengths (calculated, isolated molecules, 298.15 K, machine-learned potential, ±0.5 kcal/mol)

C=CCOC=CBr

bond	radicals formed	bond dissociation enthalpy (kcal/mol)
C-O	[CH2]C=C + [O]C=CBr	46.0
C-Br	[CH]=COCC=C + [Br]	79.6
C-H	C=C[CH]OC=CBr + [H]	83.4
C-O	C=CC[O] + [CH]=CBr	98.1
C-C	[CH]=C + [CH2]OC=CBr	98.5
C-H	C=CCO[C]=CBr + [H]	107.1
C-H	C=[C]COC=CBr + [H]	109.0
C-H	C=CCOC=[C]Br + [H]	110.1
C-H	[CH]=CCOC=CBr + [H]	111.5

C=CCOC=CC(=C)C

bond	radicals formed	bond dissociation enthalpy (kcal/mol)
C-O	[CH2]C=C + C=C(C)C=C[O]	42.1
C-H	C=C[CH]OC=CC(=C)C + [H]	82.2
C-H	[CH2]C(=C)C=COCC=C + [H]	90.9
C-C	C=[C]C=COCC=C + [CH3]	94.4
C-C	[CH]=C + [CH2]OC=CC(=C)C	98.4
C-O	C=CC[O] + [CH]=CC(=C)C	100.6
C-H	C=CCOC=[C]C(=C)C + [H]	105.0
C-H	C=CCO[C]=CC(=C)C + [H]	109.3
C-H	C=[C]COC=CC(=C)C + [H]	109.7
C-H	[CH]=CCOC=CC(=C)C + [H]	111.5
C-H	[CH]=C(C)C=COCC=C + [H]	112.7
C-C	[CH]=COCC=C + C=[C]C	114.3

C=CCOC=CC(=O)O

bond	radicals formed	bond dissociation enthalpy (kcal/mol)
C-O	[CH2]C=C + [O]C=CC(=O)O	53.6
C-H	C=C[CH]OC=CC(=O)O + [H]	83.4
C-C	[CH]=C + [CH2]OC=CC(=O)O	99.6
C-O	C=CC[O] + [CH]=CC(=O)O	104.8
C-O	C=CCOC=C[C]=O + [OH]	107.9
C-C	[CH]=COCC=C + O=[C]O	108.4
O-H	C=CCOC=CC([O])=O + [H]	109.5
C-H	C=[C]COC=CC(=O)O + [H]	110.2
C-H	C=CCO[C]=CC(=O)O + [H]	111.4
C-H	[CH]=CCOC=CC(=O)O + [H]	111.6
C-H	C=CCOC=[C]C(=O)O + [H]	114.1

C=CCOC=CCF

bond	radicals formed	bond dissociation enthalpy (kcal/mol)
C-O	[CH2]C=C + [O]C=CCF	49.6
C-H	C=C[CH]OC=CCF + [H]	83.2
C-H	C=CCOC=C[CH]F + [H]	85.8
C-F	[CH2]C=COCC=C + [F]	97.2
C-C	[CH]=C + [CH2]OC=CCF	98.9
C-O	C=CC[O] + [CH]=CCF	102.0
C-C	[CH]=COCC=C + [CH2]F	103.9
C-H	C=[C]COC=CCF + [H]	109.4
C-H	C=CCO[C]=CCF + [H]	110.0
C-H	C=CCOC=[C]CF + [H]	111.5
C-H	[CH]=CCOC=CCF + [H]	111.5